Computed reaction energies (isolated molecules, 298.15 K, ±0.7 kcal/mol)

reaction,type,reaction enthalpy (kcal/mol)
COC(=O)CCC(=O)[Si](C)(C)C + water (O) = COC(=O)CCC(O)(O)[Si](C)(C)C,hydration of the carbonyl group,-6.3
COCC(=O)CCC(=O)CC#N + water (O) = COCC(=O)CCC(=O)CC(N)=O,addition of water to the C≡N bond,-18.3
COc1ccc(C(=O)CCC(=O)C(C)=O)cc1 + methanol (CO) = COc1ccc(C(O)(CCC(=O)C(C)=O)OC)cc1,addition of methanol to the carbonyl group,-5.0
COc1ccc(C(=O)CCC(=O)SC)cc1 + hydrogen ([H][H]) = COc1ccc(C(O)CCC(=O)SC)cc1,hydrogenation of the C=O bond,-11.0
COc1ccc(C(=O)CCC=O)cc1 + hydrogen peroxide (OO) = COc1ccc(C(=O)CCC(=O)O)cc1 + water (O),oxidation of the C(=O)-H group with hydrogen peroxide,-88.7
CP(C)C(=O)CCC(=O)C(C)(C)C + methane (C) = CC(=O)C(C)(C)C + CCC(=O)P(C)C,exchange of groups with methane,5.5
CP(C)C(=O)CCC(=O)C1CO1 + water (O) = CP(C)C(=O)CCC(=O)C(O)CO,opening of the epoxide with water,-25.0
CP(C)C(=O)CCC=O + methane (C) = formaldehyde (C=O) + CCCC(=O)P(C)C,exchange of groups with methane,12.6
CS(=O)(=O)C(=O)CCC(=O)[SiH3] + chlorine (ClCl) = CS(=O)(=O)C(=O)C(Cl)CC(=O)[SiH3] + hydrogen chloride (Cl),chlorination of a saturated carbon,-24.2
CS(=O)(=O)C(=O)CCC=O + chlorine (ClCl) = CS(=O)(=O)C(=O)C(Cl)CC=O + hydrogen chloride (Cl),chlorination of a saturated carbon,-23.5
CS(=O)C(=O)CCC(=O)B(O)O + methylamine (CN) = CN=C(CCC(=O)S(C)=O)B(O)O + water (O),imine formation with methylamine,-3.2
CS(=O)C(=O)CCC(=O)C1CO1 + methane (C) = methyloxirane (CC1CO1) + CS(=O)C(=O)CCC=O,exchange of groups with methane,8.3